Deprotonation enthalpies, calculated (isolated molecules, 298.15 K, from a machine-learned potential, ±0.5 kcal/mol):

C=CCC(=O)OP(=O)(O)O:

{"ion_formed": "C=CCC(=O)OP(=O)([O-])O", "atom": "O", "deprotonation_enthalpy_kcal_per_mol": 319.1}

COC(=O)CNOC(C)=O:

{"ion_formed": "[CH2-]C(=O)ONCC(=O)OC", "atom": "C", "deprotonation_enthalpy_kcal_per_mol": 363.4}
{"ion_formed": "COC(=O)C[N-]OC(C)=O", "atom": "N", "deprotonation_enthalpy_kcal_per_mol": 365.3}

CC(=O)Oc1ccc2cccc(F)c2c1:

{"ion_formed": "[CH2-]C(=O)Oc1ccc2cccc(F)c2c1", "atom": "C", "deprotonation_enthalpy_kcal_per_mol": 357.9}

Oc1cccc(C(F)(F)F)c1C(F)c1ccccc1:

{"ion_formed": "[O-]c1cccc(C(F)(F)F)c1C(F)c1ccccc1", "atom": "O", "deprotonation_enthalpy_kcal_per_mol": 334.3}

N#CCC(=O)Nc1cccc(C2CC2)c1:

{"ion_formed": "N#C[CH-]C(=O)Nc1cccc(C2CC2)c1", "atom": "C", "deprotonation_enthalpy_kcal_per_mol": 336.8}
{"ion_formed": "N#CCC(=O)[N-]c1cccc(C2CC2)c1", "atom": "N", "deprotonation_enthalpy_kcal_per_mol": 338.2}

c1[nH]c(C2CC2)nc1C1CC1:

{"ion_formed": "c1[n-]c(C2CC2)nc1C1CC1", "atom": "N", "deprotonation_enthalpy_kcal_per_mol": 348.7}

CN(C)c1ccc2cc[nH]c2c1:

{"ion_formed": "CN(C)c1ccc2cc[n-]c2c1", "atom": "N", "deprotonation_enthalpy_kcal_per_mol": 350.4}